Conformers, calculated (gas phase, atoms numbered as in the SMILES, hydrogens last, from a machine-learned potential, ±0.4 kJ/mol)

**C=C[C@H](CC#N)OC/C=C/[SiH3]**

conformer	shape	ΔE (kJ/mol)
1	C1-C2-C3-C4 -122°; C2-C3-C4-C5 175°; C2-C3-O7-C8 -76°; C3-O7-C8-C9 -70°; O7-C8-C9-C10 129°	0.00
2	C1-C2-C3-C4 107°; C2-C3-C4-C5 59°; C2-C3-O7-C8 -80°; C3-O7-C8-C9 174°; O7-C8-C9-C10 -3°	1.68
3	C1-C2-C3-C4 -118°; C2-C3-C4-C5 -57°; C2-C3-O7-C8 -71°; C3-O7-C8-C9 -81°; O7-C8-C9-C10 -8°	2.25
4	C1-C2-C3-C4 110°; C2-C3-C4-C5 171°; C2-C3-O7-C8 -84°; C3-O7-C8-C9 167°; O7-C8-C9-C10 -2°	2.42
5	C1-C2-C3-C4 -116°; C2-C3-C4-C5 65°; C2-C3-O7-C8 -69°; C3-O7-C8-C9 -176°; O7-C8-C9-C10 -130°	3.17

**C=C[C@H](CC#N)OC/C=C/c1ccc(Cl)cc1**

conformer	shape	ΔE (kJ/mol)
1	C1-C2-C3-C4 -117°; C2-C3-C4-C5 -56°; C2-C3-O7-C8 -63°; C3-O7-C8-C9 -65°; O7-C8-C9-C10 121°	0.00
2	C1-C2-C3-C4 -114°; C2-C3-C4-C5 65°; C2-C3-O7-C8 -68°; C3-O7-C8-C9 -174°; O7-C8-C9-C10 -124°	3.01
3	C1-C2-C3-C4 -118°; C2-C3-C4-C5 -60°; C2-C3-O7-C8 -70°; C3-O7-C8-C9 173°; O7-C8-C9-C10 -5°	3.06
4	C1-C2-C3-C4 -120°; C2-C3-C4-C5 176°; C2-C3-O7-C8 -73°; C3-O7-C8-C9 -172°; O7-C8-C9-C10 -124°	3.28
5	C1-C2-C3-C4 119°; C2-C3-C4-C5 173°; C2-C3-O7-C8 -119°; C3-O7-C8-C9 67°; O7-C8-C9-C10 -121°	3.51

**C=C[C@H](CC#N)OC/C=C\c1ccc(Cl)cc1**

conformer	shape	ΔE (kJ/mol)
1	C1-C2-C3-C4 -125°; C2-C3-C4-C5 175°; C2-C3-O7-C8 -79°; C3-O7-C8-C9 -76°; O7-C8-C9-C10 113°	0.00
2	C1-C2-C3-C4 -115°; C2-C3-C4-C5 -57°; C2-C3-O7-C8 -53°; C3-O7-C8-C9 -174°; O7-C8-C9-C10 -92°	2.72
3	C1-C2-C3-C4 -122°; C2-C3-C4-C5 -58°; C2-C3-O7-C8 -72°; C3-O7-C8-C9 -79°; O7-C8-C9-C10 113°	2.77
4	C1-C2-C3-C4 -115°; C2-C3-C4-C5 65°; C2-C3-O7-C8 -69°; C3-O7-C8-C9 178°; O7-C8-C9-C10 96°	5.98
5	C1-C2-C3-C4 -126°; C2-C3-C4-C5 174°; C2-C3-O7-C8 -82°; C3-O7-C8-C9 -179°; O7-C8-C9-C10 -102°	6.22

**C=C[C@H](CC(=O)O)OC/C=C/Br**

conformer	shape	ΔE (kJ/mol)
1	C1-C2-C3-C4 -122°; C2-C3-C4-C5 173°; C3-C4-C5-O6 -27°; C4-C5-O7-H19 178°; C2-C3-O8-C9 -75°	0.00
2	C1-C2-C3-C4 112°; C2-C3-C4-C5 169°; C3-C4-C5-O6 -24°; C4-C5-O7-H19 178°; C2-C3-O8-C9 -87°	3.78
3	C1-C2-C3-C4 -121°; C2-C3-C4-C5 172°; C3-C4-C5-O6 -32°; C4-C5-O7-H19 178°; C2-C3-O8-C9 -83°	5.79
4	C1-C2-C3-C4 -117°; C2-C3-C4-C5 60°; C3-C4-C5-O6 -125°; C4-C5-O7-H19 180°; C2-C3-O8-C9 -72°	6.61
5	C1-C2-C3-C4 -121°; C2-C3-C4-C5 -68°; C3-C4-C5-O6 68°; C4-C5-O7-H19 179°; C2-C3-O8-C9 -66°	7.94

**C=C[C@H](CC(=O)O)OC/C=C/C#CC**

conformer	shape	ΔE (kJ/mol)
1	C1-C2-C3-C4 -121°; C2-C3-C4-C5 173°; C3-C4-C5-O6 -35°; C4-C5-O7-H21 178°; C2-C3-O8-C9 -78°	0.00
2	C1-C2-C3-C4 116°; C2-C3-C4-C5 171°; C3-C4-C5-O6 -24°; C4-C5-O7-H21 178°; C2-C3-O8-C9 -112°	1.38
3	C1-C2-C3-C4 -111°; C2-C3-C4-C5 71°; C3-C4-C5-O6 25°; C4-C5-O7-H21 -177°; C2-C3-O8-C9 -70°	1.95
4	C1-C2-C3-C4 -111°; C2-C3-C4-C5 72°; C3-C4-C5-O6 27°; C4-C5-O7-H21 -177°; C2-C3-O8-C9 -68°	3.30
5	C1-C2-C3-C4 -122°; C2-C3-C4-C5 172°; C3-C4-C5-O6 -35°; C4-C5-O7-H21 178°; C2-C3-O8-C9 -82°	4.09

**C=C[C@H](CC(=O)O)OC/C=C/C(C)=O**

conformer	shape	ΔE (kJ/mol)
1	C1-C2-C3-C4 -124°; C2-C3-C4-C5 172°; C3-C4-C5-O6 -27°; C4-C5-O7-H21 178°; C2-C3-O8-C9 -81°	0.00
2	C1-C2-C3-C4 -121°; C2-C3-C4-C5 175°; C3-C4-C5-O6 -40°; C4-C5-O7-H21 178°; C2-C3-O8-C9 -65°	1.90
3	C1-C2-C3-C4 -120°; C2-C3-C4-C5 -176°; C3-C4-C5-O6 127°; C4-C5-O7-H21 180°; C2-C3-O8-C9 -72°	5.75
4	C1-C2-C3-C4 -121°; C2-C3-C4-C5 -178°; C3-C4-C5-O6 134°; C4-C5-O7-H21 -179°; C2-C3-O8-C9 -74°	8.62
5	C1-C2-C3-C4 -117°; C2-C3-C4-C5 60°; C3-C4-C5-O6 -125°; C4-C5-O7-H21 180°; C2-C3-O8-C9 -71°	10.24